Bonds broken and formed (computed, gas phase, 298.15 K, bond dissociation enthalpies in kJ/mol, from a machine-learned potential, ±1.8 kJ/mol):

Oc1cscn1 + C -> Cc1scnc1O + [H][H]
Broken: C-H in Oc1cscn1 505, C-H in C 438
Formed: C-C in Cc1scnc1O 466, H-H in [H][H] 435
ΔH = 943 - 901 = 42 kJ/mol